Conformers (calculated, isolated molecules, atoms numbered as in the SMILES, hydrogens last, machine-learned potential, ±0.004 eV):

CNc1cccc(S(N)(=O)=O)c1C:

conformer	shape	ΔE (eV)
1	C1-N2-C3-C4 -15°; C6-C7-S8-N9 -116°; C7-S8-N9-H21 -141°	0.000
2	C1-N2-C3-C4 -13°; C6-C7-S8-N9 119°; C7-S8-N9-H21 -97°	0.001
3	C1-N2-C3-C4 -14°; C6-C7-S8-N9 2°; C7-S8-N9-H21 -116°	0.026
4	C1-N2-C3-C4 -109°; C6-C7-S8-N9 124°; C7-S8-N9-H21 -106°	0.126

CNc1cccc(SC/C=N/O)c1:

conformer	shape	ΔE (eV)
1	C1-N2-C3-C4 163°; C6-C7-S8-C9 -95°; C7-S8-C9-C10 -66°; S8-C9-C10-N11 116°; C10-N11-O12-H24 -178°	0.000
2	C1-N2-C3-C4 167°; C6-C7-S8-C9 121°; C7-S8-C9-C10 -62°; S8-C9-C10-N11 117°; C10-N11-O12-H24 178°	0.018
3	C1-N2-C3-C4 -16°; C6-C7-S8-C9 67°; C7-S8-C9-C10 64°; S8-C9-C10-N11 -115°; C10-N11-O12-H24 -179°	0.019
4	C1-N2-C3-C4 -16°; C6-C7-S8-C9 130°; C7-S8-C9-C10 -60°; S8-C9-C10-N11 117°; C10-N11-O12-H24 179°	0.026
5	C1-N2-C3-C4 -18°; C6-C7-S8-C9 -55°; C7-S8-C9-C10 -61°; S8-C9-C10-N11 118°; C10-N11-O12-H24 179°	0.028

CNc1cccc(SCCO)c1C#N:

conformer	shape	ΔE (eV)
1	C1-N2-C3-C4 0°; C6-C7-S8-C9 -119°; C7-S8-C9-C10 74°; S8-C9-C10-O11 -71°; C9-C10-O11-H26 64°	0.000
2	C1-N2-C3-C4 9°; C6-C7-S8-C9 128°; C7-S8-C9-C10 -137°; S8-C9-C10-O11 66°; C9-C10-O11-H26 -54°	0.006
3	C1-N2-C3-C4 -11°; C6-C7-S8-C9 -119°; C7-S8-C9-C10 64°; S8-C9-C10-O11 178°; C9-C10-O11-H26 67°	0.024
4	C1-N2-C3-C4 -6°; C6-C7-S8-C9 115°; C7-S8-C9-C10 -68°; S8-C9-C10-O11 177°; C9-C10-O11-H26 66°	0.037